# Conformers (calculated, isolated molecules, atoms numbered as in the SMILES, hydrogens last, from a machine-learned potential, ±0.1 kcal/mol)

## COC(=O)[C@@H]1CC[C@H](C2CCC2)CC1

| conformer | shape | relative energy (kcal/mol) |
| --- | --- | --- |
| 1 | C1-O2-C3-O4 1°; O2-C3-C5-C6 -162°; C7-C8-C9-C10 69°; C3 on C5 equatorial; C9 on C8 axial | 0.00 |
| 2 | C1-O2-C3-O4 -2°; O2-C3-C5-C6 -73°; C7-C8-C9-C10 69° | 3.09 |
| 3 | C1-O2-C3-O4 1°; O2-C3-C5-C6 -148°; C7-C8-C9-C10 68° | 3.15 |
| 4 | C1-O2-C3-O4 0°; O2-C3-C5-C6 -107°; C7-C8-C9-C10 170° | 3.24 |
| 5 | C1-O2-C3-O4 -1°; O2-C3-C5-C6 -70°; C7-C8-C9-C10 -51°; C3 on C5 equatorial; C9 on C8 axial | 3.67 |

## COC(=O)[C@@H]1CC[C@@H](C2CCC2)CC1

| conformer | shape | relative energy (kcal/mol) |
| --- | --- | --- |
| 1 | C1-O2-C3-O4 1°; O2-C3-C5-C6 -163°; C7-C8-C9-C10 -65°; C3 on C5 equatorial; C9 on C8 equatorial | 0.00 |
| 2 | C1-O2-C3-O4 -1°; O2-C3-C5-C6 -74°; C7-C8-C9-C10 -69°; C3 on C5 equatorial; C9 on C8 equatorial | 1.31 |
| 3 | C1-O2-C3-O4 -1°; O2-C3-C5-C6 -74°; C7-C8-C9-C10 176°; C3 on C5 equatorial; C9 on C8 equatorial | 1.61 |
| 4 | C1-O2-C3-O4 1°; O2-C3-C5-C6 -162°; C7-C8-C9-C10 50°; C3 on C5 equatorial; C9 on C8 equatorial | 2.26 |
| 5 | C1-O2-C3-O4 -1°; O2-C3-C5-C6 27°; C7-C8-C9-C10 -53°; C3 on C5 equatorial; C9 on C8 equatorial | 2.44 |

## C=C/C=C(/C=C)C(=O)C#CC

| conformer | shape | relative energy (kcal/mol) |
| --- | --- | --- |
| 1 | C1-C2-C3-C4 -179°; C3-C4-C5-C6 171°; C3-C4-C7-O8 -53° | 0.00 |
| 2 | C1-C2-C3-C4 -180°; C3-C4-C5-C6 177°; C3-C4-C7-O8 -128° | 0.24 |
| 3 | C1-C2-C3-C4 179°; C3-C4-C5-C6 -34°; C3-C4-C7-O8 -14° | 0.50 |
| 4 | C1-C2-C3-C4 180°; C3-C4-C5-C6 -32°; C3-C4-C7-O8 -146° | 1.16 |
| 5 | C1-C2-C3-C4 179°; C3-C4-C5-C6 -31°; C3-C4-C7-O8 164° | 1.22 |

## C=C/C=C(\C=C)C(=O)C#CC

| conformer | shape | relative energy (kcal/mol) |
| --- | --- | --- |
| 1 | C1-C2-C3-C4 175°; C3-C4-C5-C6 -44°; C3-C4-C7-O8 -175° | 0.00 |
| 2 | C1-C2-C3-C4 180°; C3-C4-C5-C6 -176°; C3-C4-C7-O8 179° | 0.29 |
| 3 | C1-C2-C3-C4 -175°; C3-C4-C5-C6 46°; C3-C4-C7-O8 0° | 1.58 |
| 4 | C1-C2-C3-C4 -36°; C3-C4-C5-C6 158°; C3-C4-C7-O8 178° | 3.35 |
| 5 | C1-C2-C3-C4 36°; C3-C4-C5-C6 -158°; C3-C4-C7-O8 -179° | 3.36 |

## C=Cc1ccc2nc(Cc3ccccc3)[nH]c2c1

| conformer | shape | relative energy (kcal/mol) |
| --- | --- | --- |
| 1 | C1-C2-C3-C4 1°; N7-C8-C9-C10 159°; C8-C9-C10-C11 -78° | 0.00 |
| 2 | C1-C2-C3-C4 173°; N7-C8-C9-C10 144°; C8-C9-C10-C11 112° | 0.18 |
| 3 | C1-C2-C3-C4 -167°; N7-C8-C9-C10 157°; C8-C9-C10-C11 -76° | 0.19 |
| 4 | C1-C2-C3-C4 178°; N7-C8-C9-C10 -132°; C8-C9-C10-C11 -127° | 0.32 |
| 5 | C1-C2-C3-C4 -169°; N7-C8-C9-C10 80°; C8-C9-C10-C11 41° | 2.55 |

## CN(C)COC(=O)CC(=O)O

| conformer | shape | relative energy (kcal/mol) |
| --- | --- | --- |
| 1 | C1-N2-C4-O5 70°; N2-C4-O5-C6 -99°; C4-O5-C6-O7 -1°; O5-C6-C8-C9 -167°; C6-C8-C9-O10 169°; hydrogen bond O11-H···O7 1.74 Å | 0.00 |
| 2 | C1-N2-C4-O5 66°; N2-C4-O5-C6 180°; C4-O5-C6-O7 0°; O5-C6-C8-C9 -174°; C6-C8-C9-O10 176°; hydrogen bond O11-H···O7 1.73 Å | 0.29 |
| 3 | C1-N2-C4-O5 -65°; N2-C4-O5-C6 -171°; C4-O5-C6-O7 -6°; O5-C6-C8-C9 -75°; C6-C8-C9-O10 -4° | 1.19 |
| 4 | C1-N2-C4-O5 65°; N2-C4-O5-C6 -180°; C4-O5-C6-O7 0°; O5-C6-C8-C9 -172°; C6-C8-C9-O10 -103° | 1.64 |
| 5 | C1-N2-C4-O5 -65°; N2-C4-O5-C6 -180°; C4-O5-C6-O7 -1°; O5-C6-C8-C9 -119°; C6-C8-C9-O10 -136° | 2.08 |